Conformers, computed (gas phase, atoms numbered as in the SMILES, hydrogens last, machine-learned potential, ±0.4 kJ/mol)

C=CCC(C)(C)c1coc(C[C@@H](C(C)C)n2ncc(Cl)n2)c1:

{"conformer": "1", "shape": "C1-C2-C3-C4 121°; C2-C3-C4-C5 176°; C3-C4-C7-C8 -124°; O9-C10-C11-C12 159°; C10-C11-C12-C13 -174°", "relative_energy_kj_per_mol": 0.0}
{"conformer": "2", "shape": "C1-C2-C3-C4 -118°; C2-C3-C4-C5 64°; C3-C4-C7-C8 123°; O9-C10-C11-C12 61°; C10-C11-C12-C13 57°", "relative_energy_kj_per_mol": 2.8}
{"conformer": "3", "shape": "C1-C2-C3-C4 113°; C2-C3-C4-C5 57°; C3-C4-C7-C8 117°; O9-C10-C11-C12 177°; C10-C11-C12-C13 170°", "relative_energy_kj_per_mol": 7.5}
{"conformer": "4", "shape": "C1-C2-C3-C4 123°; C2-C3-C4-C5 -55°; C3-C4-C7-C8 14°; O9-C10-C11-C12 60°; C10-C11-C12-C13 56°", "relative_energy_kj_per_mol": 7.9}
{"conformer": "5", "shape": "C1-C2-C3-C4 114°; C2-C3-C4-C5 -63°; C3-C4-C7-C8 -1°; O9-C10-C11-C12 176°; C10-C11-C12-C13 169°", "relative_energy_kj_per_mol": 8.6}

C=CCC(C)(C)c1csnn1:

{"conformer": "1", "shape": "C1-C2-C3-C4 116°; C2-C3-C4-C5 178°; C3-C4-C7-C8 -122°", "relative_energy_kj_per_mol": 0.0}
{"conformer": "2", "shape": "C1-C2-C3-C4 -104°; C2-C3-C4-C5 -180°; C3-C4-C7-C8 -121°", "relative_energy_kj_per_mol": 0.8}
{"conformer": "3", "shape": "C1-C2-C3-C4 112°; C2-C3-C4-C5 59°; C3-C4-C7-C8 118°", "relative_energy_kj_per_mol": 3.6}
{"conformer": "4", "shape": "C1-C2-C3-C4 131°; C2-C3-C4-C5 56°; C3-C4-C7-C8 -4°", "relative_energy_kj_per_mol": 5.7}
{"conformer": "5", "shape": "C1-C2-C3-C4 121°; C2-C3-C4-C5 -61°; C3-C4-C7-C8 60°", "relative_energy_kj_per_mol": 7.8}

C=CC[C@@](C)(C[C@H](Cl)Sc1ccc[nH]1)c1cncnn1:

{"conformer": "1", "shape": "C1-C2-C3-C4 -115°; C2-C3-C4-C5 61°; C3-C4-C6-C7 70°; C4-C6-C7-Cl8 -143°; C6-C7-S9-C10 -166°", "relative_energy_kj_per_mol": 0.0}
{"conformer": "2", "shape": "C1-C2-C3-C4 103°; C2-C3-C4-C5 58°; C3-C4-C6-C7 161°; C4-C6-C7-Cl8 -164°; C6-C7-S9-C10 51°", "relative_energy_kj_per_mol": 1.6}
{"conformer": "3", "shape": "C1-C2-C3-C4 109°; C2-C3-C4-C5 -69°; C3-C4-C6-C7 63°; C4-C6-C7-Cl8 -141°; C6-C7-S9-C10 -163°", "relative_energy_kj_per_mol": 2.2}
{"conformer": "4", "shape": "C1-C2-C3-C4 -115°; C2-C3-C4-C5 61°; C3-C4-C6-C7 160°; C4-C6-C7-Cl8 -165°; C6-C7-S9-C10 53°", "relative_energy_kj_per_mol": 2.2}
{"conformer": "5", "shape": "C1-C2-C3-C4 113°; C2-C3-C4-C5 -167°; C3-C4-C6-C7 77°; C4-C6-C7-Cl8 -152°; C6-C7-S9-C10 53°; hydrogen bond N14-H···N20 2.08 Å", "relative_energy_kj_per_mol": 3.0}

C=CC[C@@](C)(CNO)c1c(/C=N/O)cnc2ncncc12:

{"conformer": "1", "shape": "C1-C2-C3-C4 122°; C2-C3-C4-C5 69°; C3-C4-C6-N7 -171°; C4-C6-N7-O8 -81°; C6-N7-O8-H33 115°; hydrogen bond O8-H···N12 2.00 Å", "relative_energy_kj_per_mol": 0.0}
{"conformer": "2", "shape": "C1-C2-C3-C4 113°; C2-C3-C4-C5 63°; C3-C4-C6-N7 154°; C4-C6-N7-O8 81°; C6-N7-O8-H33 -108°; hydrogen bond O8-H···N12 2.02 Å", "relative_energy_kj_per_mol": 6.0}
{"conformer": "3", "shape": "C1-C2-C3-C4 124°; C2-C3-C4-C5 -45°; C3-C4-C6-N7 73°; C4-C6-N7-O8 92°; C6-N7-O8-H33 -123°", "relative_energy_kj_per_mol": 14.8}
{"conformer": "4", "shape": "C1-C2-C3-C4 118°; C2-C3-C4-C5 66°; C3-C4-C6-N7 -61°; C4-C6-N7-O8 -95°; C6-N7-O8-H33 127°", "relative_energy_kj_per_mol": 15.8}
{"conformer": "5", "shape": "C1-C2-C3-C4 107°; C2-C3-C4-C5 68°; C3-C4-C6-N7 -9°; C4-C6-N7-O8 -172°; C6-N7-O8-H33 -124°", "relative_energy_kj_per_mol": 18.0}

C=CC[C@@](C)(CNO)c1c(/C=N\O)cnc2ncncc12:

{"conformer": "1", "shape": "C1-C2-C3-C4 112°; C2-C3-C4-C5 -62°; C3-C4-C6-N7 55°; C4-C6-N7-O8 84°; C6-N7-O8-H33 -118°; hydrogen bond O8-H···O13 1.97 Å", "relative_energy_kj_per_mol": 0.0}
{"conformer": "2", "shape": "C1-C2-C3-C4 6°; C2-C3-C4-C5 70°; C3-C4-C6-N7 -176°; C4-C6-N7-O8 -88°; C6-N7-O8-H33 122°; hydrogen bond O8-H···O13 1.96 Å", "relative_energy_kj_per_mol": 1.7}
{"conformer": "3", "shape": "C1-C2-C3-C4 -112°; C2-C3-C4-C5 71°; C3-C4-C6-N7 -37°; C4-C6-N7-O8 73°; C6-N7-O8-H33 123°", "relative_energy_kj_per_mol": 7.7}
{"conformer": "4", "shape": "C1-C2-C3-C4 104°; C2-C3-C4-C5 65°; C3-C4-C6-N7 -179°; C4-C6-N7-O8 -174°; C6-N7-O8-H33 -128°", "relative_energy_kj_per_mol": 8.3}
{"conformer": "5", "shape": "C1-C2-C3-C4 120°; C2-C3-C4-C5 -51°; C3-C4-C6-N7 91°; C4-C6-N7-O8 -57°; C6-N7-O8-H33 -127°", "relative_energy_kj_per_mol": 12.2}

C=CC[C@@](C)(COCO)[C@]1(B(O)O/C=C/OC)CN[C@@H](NN)O1:

{"conformer": "1", "shape": "C1-C2-C3-C4 130°; C2-C3-C4-C5 67°; C3-C4-C6-O7 -179°; C4-C6-O7-C8 170°; C6-O7-C8-O9 66°; hydrogen bond O12-H···N19 1.91 Å", "relative_energy_kj_per_mol": 0.0}
{"conformer": "2", "shape": "C1-C2-C3-C4 101°; C2-C3-C4-C5 170°; C3-C4-C6-O7 -66°; C4-C6-O7-C8 175°; C6-O7-C8-O9 68°", "relative_energy_kj_per_mol": 4.4}
{"conformer": "3", "shape": "C1-C2-C3-C4 112°; C2-C3-C4-C5 -65°; C3-C4-C6-O7 172°; C4-C6-O7-C8 172°; C6-O7-C8-O9 70°", "relative_energy_kj_per_mol": 8.6}
{"conformer": "4", "shape": "C1-C2-C3-C4 116°; C2-C3-C4-C5 -166°; C3-C4-C6-O7 -178°; C4-C6-O7-C8 -162°; C6-O7-C8-O9 147°; hydrogen bond O9-H···O12 2.13 Å", "relative_energy_kj_per_mol": 8.8}
{"conformer": "5", "shape": "C1-C2-C3-C4 109°; C2-C3-C4-C5 158°; C3-C4-C6-O7 47°; C4-C6-O7-C8 179°; C6-O7-C8-O9 177°", "relative_energy_kj_per_mol": 23.0}